Reaction thermochemistry (calculated, isolated molecules, 298.15 K, from a machine-learned potential, ±4 kJ/mol)

reaction: type | heat of reaction (kJ/mol)
COC(=O)C(NC(=O)c1ccccc1)C(=O)OC + ClCl ⇌ COC(=O)C(NC(=O)c1ccc(Cl)cc1)C(=O)OC + Cl: chlorination of the aromatic ring | -122.5
COC(=O)C(NC(=O)c1ccccc1)C(=O)OC + ClCl ⇌ COC(=O)C(NC(=O)c1ccccc1Cl)C(=O)OC + Cl: chlorination of the aromatic ring | -110.8
COC(=O)C(NC(=O)c1ccccc1)C(F)(F)F + C ⇌ COC(=O)C(NC=O)C(F)(F)F + Cc1ccccc1: exchange of groups with methane | 38.8
COC(=O)C(NC(=O)c1ccccc1)C(F)(F)F + O ⇌ CO + O=C(NC(C(=O)O)C(F)(F)F)c1ccccc1: hydrolysis of the C(=O)-O bond | 24.6
COC(=O)C(NC(=O)c1ccccc1)C1CC1 + O ⇌ COC(=O)C(N)C1CC1 + O=C(O)c1ccccc1: hydrolysis of the C(=O)-N bond | 24.7
COC(=O)C(NC(=O)c1ccccc1)C1CC1 + O[N+](=O)[O-] ⇌ COC(=O)C(NC(=O)c1ccc([N+](=O)[O-])cc1)C1CC1 + O: nitration of the aromatic ring with nitric acid | -124.5
COC(=O)C(NC(=O)c1ccccc1)OC(C)=O + C ⇌ CC(=O)OC(C)NC(=O)c1ccccc1 + COC=O: exchange of groups with methane | 16.7
COC(=O)C(NC(=O)c1ccccc1)OC(C)=O + O ⇌ COC(=O)C(N)OC(C)=O + O=C(O)c1ccccc1: hydrolysis of the C(=O)-N bond | 10.7
COC(=O)C(NC(=O)c1ccccc1)S(C)(=O)=O + C ⇌ CC(NC(=O)c1ccccc1)S(C)(=O)=O + COC=O: exchange of groups with methane | 13.9
COC(=O)C(NC(=O)c1ccccc1)S(C)(=O)=O + ClCl ⇌ COC(=O)C(NC(=O)c1cccc(Cl)c1)S(C)(=O)=O + Cl: chlorination of the aromatic ring | -119.2
COC(=O)C(O)NC(=O)c1ccccc1 + O[N+](=O)[O-] ⇌ COC(=O)C(O)NC(=O)c1cccc([N+](=O)[O-])c1 + O: nitration of the aromatic ring with nitric acid | -124.1
COC(=O)C(O)NC(=O)c1ccccc1 + C ⇌ CC(O)NC(=O)c1ccccc1 + COC=O: exchange of groups with methane | 8.5
COC(=O)C(S)NC(=O)c1ccccc1 + C ⇌ CC(S)NC(=O)c1ccccc1 + COC=O: exchange of groups with methane | 25.4
COC(=O)C(S)NC(=O)c1ccccc1 + ClCl ⇌ COC(=O)C(S)NC(=O)c1ccc(Cl)cc1 + Cl: chlorination of the aromatic ring | -122.1
COC(=O)CNC(=O)c1ccccc1 + O ⇌ CO + O=C(O)CNC(=O)c1ccccc1: hydrolysis of the C(=O)-O bond | 21.8
COC(=O)CNC(=O)c1ccccc1 + O ⇌ COC(=O)CN + O=C(O)c1ccccc1: hydrolysis of the C(=O)-N bond | 22.2